**Dissociation curves of F[C@@H]([SiH3])Cl and Cc1ccccc1, Si···C (computed, isolated molecules, molecules kept rigid in the shapes that they have in contact, zero with the same shapes far apart, ±0.004 eV)**

distance (Å),interaction energy (eV)
3.20,-0.123
3.40,-0.221
3.60,-0.244
3.80,-0.232
4.00,-0.204
4.30,-0.159
4.60,-0.120
5.10,-0.073
5.60,-0.046
6.60,-0.020
7.60,-0.010
9.60,-0.003